Computed bonds broken and formed (isolated molecules, 298.15 K, bond dissociation enthalpies in kcal/mol, ±0.5 kcal/mol)

CCC=NCO + Cl (hydrogen chloride) -> CCl (chloromethane) + CC=NCO; broken C-C in CCC=NCO 78.7, Cl-H in Cl (hydrogen chloride) 103.0; formed C-Cl in CCl (chloromethane) 83.6, C-H in CC=NCO 91.2; ΔH 181.7 - 174.8 = 6.9 kcal/mol

N#Cc1ccc(C(=O)O)nn1 + Br (hydrogen bromide) -> N#Cc1ccc(Br)nn1 + O=CO (formic acid); broken C-C in N#Cc1ccc(C(=O)O)nn1 102.4, Br-H in Br (hydrogen bromide) 87.2; formed C-Br in N#Cc1ccc(Br)nn1 77.7, C-H in O=CO (formic acid) 98.4; ΔH 189.6 - 176.1 = 13.5 kcal/mol